## Conformers (computed, gas phase, atoms numbered as in the SMILES, hydrogens last, machine-learned potential, ±0.004 eV)

### C1O[C@@H]2CC[C@@H]2CS1

| conformer | shape | relative energy (eV) |
| --- | --- | --- |
| 1 | differs in other angles | 0.000 |
| 2 | differs in other angles | 0.056 |

### C1O[C@@H]2CS[C@@H]2CS1

| conformer | shape | relative energy (eV) |
| --- | --- | --- |
| 1 | differs in other angles | 0.000 |
| 2 | differs in other angles | 0.067 |
| 3 | differs in other angles | 0.151 |

### C1O[C@@H]2CS[C@H]2CS1

| conformer | shape | relative energy (eV) |
| --- | --- | --- |
| 1 | C4 on C3 equatorial; S5 on C6 equatorial | 0.000 |
| 2 | differs in other angles | 0.161 |

### C1C[C@@H]2CC[C@@H]3OCOC[C@@H]3[C@@H]2O1

| conformer | shape | relative energy (eV) |
| --- | --- | --- |
| 1 | C2 on C3 equatorial; O7 on C6 axial; C10 on C11 equatorial; O13 on C12 axial; C5 on C6 equatorial; C12 on C11 axial | 0.000 |
| 2 | differs in other angles | 0.121 |
| 3 | differs in other angles | 0.132 |
| 4 | differs in other angles | 0.191 |
| 5 | differs in other angles | 0.224 |